Computed geometry (isolated molecules, Å, at the energy minimum):

C[C@@H](OO)OC(F)(F)F, C3H5F3O3:

14
C3H5F3O3
H -1.1530 -0.3599 2.1355
O -0.8511 0.2834 -1.1426
H 0.2537 1.7767 -1.3815
F 2.8529 -0.8527 0.1807
F 1.9126 0.1835 -1.4467
C 1.7013 -0.6842 -0.4443
C -0.5856 -0.3243 0.0847
H -2.4130 0.2055 1.0217
F 1.3472 -1.8418 -1.0016
O 0.8025 -0.2281 0.4404
C -1.3508 0.2376 1.2495
H -1.0509 1.2642 1.4310
H -0.8309 -1.3663 -0.1182
O -0.6349 1.7065 -1.0086

Rotational constants (GHz): 2.701, 1.219, 1.067

C[C@@H](OO)P(C)C, C4H11O2P:

18
C4H11O2P
O 1.5545 -2.1103 -0.7058
C 1.2107 1.7462 0.8884
O 0.9041 -0.8027 -0.6586
C -0.9556 1.4889 -0.8820
H -1.7493 -1.3836 -0.5485
H -1.1544 2.5598 -0.8565
H 1.8125 1.5282 0.0084
H -0.1909 1.2831 -1.6285
H 0.6409 -1.1071 1.3497
H 1.1407 -2.4771 -1.4951
C 0.0538 -0.7937 0.4810
P -0.4465 0.9643 0.8044
H 1.7320 1.3909 1.7765
H -1.7748 -1.6708 1.1958
H 1.0830 2.8238 0.9848
H -0.8298 -2.7284 0.1450
H -1.8810 0.9890 -1.1639
C -1.1498 -1.7005 0.3047

Rotational constants (GHz): 2.969, 1.496, 1.291

C[C@@H](OO)S(C)(=O)=O, C3H8O4S:

16
C3H8O4S
H 0.9077 0.8130 1.6586
O 0.9937 -1.9890 -0.4514
C -1.7408 -0.4592 0.0776
H -1.6844 -1.5451 0.0984
H 2.1202 -0.4925 1.7754
C -0.5981 0.1021 -0.7354
S 1.0045 -0.5732 -0.2364
H -1.7125 -0.0757 1.0955
O -0.5722 1.4956 -0.5571
H -2.6800 -0.1563 -0.3771
O 0.1104 2.0924 -1.6836
H 0.3943 -0.8731 2.0279
H 1.0261 1.8091 -1.5139
C 1.0995 -0.2439 1.4946
O 2.0039 0.2464 -0.8778
H -0.6722 -0.1505 -1.7952

Rotational constants (GHz): 2.357, 1.618, 1.277

C[C@@H](OO)[S@](C)=O, C3H8O3S:

15
C3H8O3S
O -1.3709 -0.9530 1.6146
H -2.1263 0.6266 1.0268
C 0.2194 0.7848 0.4134
H 1.6438 1.9910 -0.6184
H 1.2522 0.4838 -1.4476
H -0.5242 -2.7385 -0.3634
S 0.0044 -0.9420 1.0233
C -0.1618 -1.7361 -0.5734
C 1.4320 0.9346 -0.4743
O -0.9139 1.1702 -0.3127
H 0.2907 1.3782 1.3261
H 0.8060 -1.7872 -1.0673
H 2.3003 0.4609 -0.0179
H -0.8887 -1.1811 -1.1625
O -1.9631 1.5078 0.6333

Rotational constants (GHz): 2.580, 2.210, 1.513